A distorted molecule: calculated positions (Å), relaxed positions (Å), forces (eV/Å, ±0.009) and work on the way back, half of force times distance (eV); atoms in the order of the SMILES, hydrogens last

C#CC[C@@H](Cl)CC(F)(F)F

16
positions, relaxed positions, forces, work
C -0.40 2.81 -0.15 -0.25 2.87 -0.22 2.92 -3.55 1.72 0.05
C 0.35 1.89 0.26 0.43 1.90 0.01 -3.25 3.57 -2.99 0.26
C 1.09 0.68 0.15 1.23 0.72 0.28 2.33 0.72 7.56 0.67
C 0.45 -0.45 1.15 0.44 -0.41 0.95 -1.67 1.99 -8.39 0.89
Cl 0.13 -0.05 2.69 -0.02 0.10 2.61 -0.68 1.02 2.76 0.02
C -0.83 -0.80 0.22 -0.83 -0.82 0.23 4.20 1.08 -1.88 -0.02
C -0.69 -1.47 -1.16 -0.58 -1.49 -1.10 9.84 0.93 5.95 0.71
F -0.22 -0.62 -1.97 -0.09 -0.65 -2.02 0.65 2.13 -3.18 0.09
F 0.52 -2.53 -1.19 0.29 -2.50 -0.99 -3.00 1.70 0.43 0.41
F -1.70 -1.96 -1.48 -1.72 -2.00 -1.59 -6.92 -4.23 -3.07 0.32
H -0.81 3.73 -0.40 -0.84 3.73 -0.42 -0.67 1.05 -0.10 0.01
H 1.50 0.41 -0.75 1.64 0.34 -0.66 0.13 -0.93 -1.94 -0.05
H 1.99 0.91 0.86 2.07 0.98 0.93 -0.65 -0.16 -1.46 -0.08
H 1.09 -1.22 1.02 1.10 -1.27 1.08 1.76 -2.57 0.24 0.08
H -1.46 -0.04 -0.11 -1.47 0.04 0.06 -0.88 1.85 0.62 0.13
H -1.24 -1.43 0.80 -1.38 -1.54 0.84 -4.14 -4.60 3.75 0.62

Sum of the work: 4.12 eV. Energy above the relaxed shape: 4.03 eV